A relaxed molecule: calculated positions (bohr); atoms in the order of the SMILES, hydrogens last

**CC#C[C@@H]1N[C@H]1Cl**

13
CC#C[C@@H]1N[C@H]1Cl
C 3.243 -1.257 -4.020
C 1.308 -0.445 -2.233
C -0.312 0.226 -0.773
C -2.206 1.063 0.988
N -1.444 2.534 3.250
C -2.268 -0.041 3.555
Cl -5.149 -0.495 5.115
H 2.659 -0.844 -5.948
H 3.578 -3.279 -3.865
H 5.016 -0.279 -3.662
H -3.983 1.690 0.200
H 0.467 2.618 3.361
H -0.916 -1.489 4.033